Calculated conformers (isolated molecules, atoms numbered as in the SMILES, hydrogens last, machine-learned potential, ±0.1 kcal/mol):

**C#C[C@@H](Cl)N(c1nncc(CC(N)=O)n1)c1nncc(C(=O)O)n1**

| conformer | shape | energy above the lowest (kcal/mol) |
| --- | --- | --- |
| 1 | C2-C3-N5-C6 151°; C3-N5-C6-N7 -28°; C9-C10-C11-C12 -103°; C10-C11-C12-N13 -38°; C11-C12-N13-H30 -177°; hydrogen bond N13-H···N15 2.26 Å | 0.00 |
| 2 | C2-C3-N5-C6 149°; C3-N5-C6-N7 -37°; C9-C10-C11-C12 66°; C10-C11-C12-N13 130°; C11-C12-N13-H30 -7°; hydrogen bond O23-H···N24 2.03 Å | 0.64 |
| 3 | C2-C3-N5-C6 115°; C3-N5-C6-N7 26°; C9-C10-C11-C12 99°; C10-C11-C12-N13 38°; C11-C12-N13-H30 2° | 1.63 |
| 4 | C2-C3-N5-C6 -36°; C3-N5-C6-N7 134°; C9-C10-C11-C12 -122°; C10-C11-C12-N13 -61°; C11-C12-N13-H30 173°; hydrogen bond N13-H···N15 2.22 Å | 1.84 |
| 5 | C2-C3-N5-C6 119°; C3-N5-C6-N7 25°; C9-C10-C11-C12 72°; C10-C11-C12-N13 73°; C11-C12-N13-H30 -5°; hydrogen bond N13-H···O22 2.17 Å | 2.18 |

**O=[N+]([O-])c1cc(C#Cc2ccc(/C=C/B(O)O)cc2Cl)n[nH]1**

| conformer | shape | energy above the lowest (kcal/mol) |
| --- | --- | --- |
| 1 | O1-N2-C4-C5 0°; C11-C12-C13-C14 -175°; C13-C14-B15-O16 0°; C14-B15-O16-H28 180°; C14-B15-O17-H29 0° | 0.00 |
| 2 | O1-N2-C4-C5 0°; C11-C12-C13-C14 -173°; C13-C14-B15-O16 -17°; C14-B15-O16-H28 -5°; C14-B15-O17-H29 -2° | 3.12 |

**O=[N+]([O-])c1cc(C#Cc2ccc(/C=C\B(O)O)cc2Cl)n[nH]1**

| conformer | shape | energy above the lowest (kcal/mol) |
| --- | --- | --- |
| 1 | O1-N2-C4-C5 -1°; C11-C12-C13-C14 147°; C13-C14-B15-O16 158°; C14-B15-O16-H28 -3°; C14-B15-O17-H29 -178° | 0.00 |
| 2 | O1-N2-C4-C5 0°; C11-C12-C13-C14 -142°; C13-C14-B15-O16 34°; C14-B15-O16-H28 -3°; C14-B15-O17-H29 3° | 0.82 |
| 3 | O1-N2-C4-C5 0°; C11-C12-C13-C14 42°; C13-C14-B15-O16 11°; C14-B15-O16-H28 176°; C14-B15-O17-H29 -178° | 2.68 |
| 4 | O1-N2-C4-C5 180°; C11-C12-C13-C14 -142°; C13-C14-B15-O16 13°; C14-B15-O16-H28 177°; C14-B15-O17-H29 -178° | 2.82 |
| 5 | O1-N2-C4-C5 0°; C11-C12-C13-C14 -40°; C13-C14-B15-O16 171°; C14-B15-O16-H28 178°; C14-B15-O17-H29 -176° | 3.44 |

**COC(=O)CC(=O)O/N=C\c1ccc(C#N)cc1**

| conformer | shape | energy above the lowest (kcal/mol) |
| --- | --- | --- |
| 1 | C1-O2-C3-O4 -2°; O2-C3-C5-C6 -78°; C3-C5-C6-O7 156°; C5-C6-O8-N9 -176°; C6-O8-N9-C10 -171° | 0.00 |
| 2 | C1-O2-C3-O4 0°; O2-C3-C5-C6 161°; C3-C5-C6-O7 116°; C5-C6-O8-N9 -1°; C6-O8-N9-C10 175° | 0.00 |
| 3 | C1-O2-C3-O4 1°; O2-C3-C5-C6 -168°; C3-C5-C6-O7 105°; C5-C6-O8-N9 -174°; C6-O8-N9-C10 -161° | 0.33 |
| 4 | C1-O2-C3-O4 0°; O2-C3-C5-C6 -177°; C3-C5-C6-O7 110°; C5-C6-O8-N9 -174°; C6-O8-N9-C10 -162° | 0.35 |